Bond strengths, calculated (gas phase, 298.15 K, from a machine-learned potential, ±1.8 kJ/mol):

CC(N)(Cl)C#N

bond	radicals formed	bond dissociation enthalpy (kJ/mol)
C-C	C[C](N)Cl + [C]#N	454.4
N-H	CC([NH])(Cl)C#N + hydrogen atom, [H]	442.4
C-H	[CH2]C(N)(Cl)C#N + hydrogen atom, [H]	432.4
C-N	C[C](Cl)C#N + amino radical, [NH2]	330.3
C-C	methyl radical, [CH3] + N#C[C](N)Cl	329.0
C-Cl	C[C](N)C#N + chlorine atom, [Cl]	280.8

CC(N)(N)C#N

bond	radicals formed	bond dissociation enthalpy (kJ/mol)
C-C	C[C](N)N + [C]#N	460.0
C-H	[CH2]C(N)(N)C#N + hydrogen atom, [H]	430.4
N-H	CC([NH])(N)C#N + hydrogen atom, [H]	429.7
C-C	methyl radical, [CH3] + N#C[C](N)N	305.7
C-N	C[C](N)C#N + amino radical, [NH2]	302.8

CCC(C)(N)C#N

bond	radicals formed	bond dissociation enthalpy (kJ/mol)
C-C	CC[C](C)N + [C]#N	472.4
C-H	[CH2]C(N)(C#N)CC + hydrogen atom, [H]	433.6
N-H	CCC(C)([NH])C#N + hydrogen atom, [H]	430.3
C-H	[CH2]CC(C)(N)C#N + hydrogen atom, [H]	423.4
C-H	C[CH]C(C)(N)C#N + hydrogen atom, [H]	419.3
C-C	methyl radical, [CH3] + [CH2]C(C)(N)C#N	384.4
C-N	CC[C](C)C#N + amino radical, [NH2]	324.3
C-C	CC[C](N)C#N + methyl radical, [CH3]	313.5
C-C	ethyl radical, [CH2]C + C[C](N)C#N	309.4

CCC(N)(C#N)CCC(C)=O

bond	radicals formed	bond dissociation enthalpy (kJ/mol)
C-C	CC[C](N)CCC(C)=O + [C]#N	479.5
N-H	CCC([NH])(C#N)CCC(C)=O + hydrogen atom, [H]	430.6
C-H	CCC(N)(C#N)[CH]CC(C)=O + hydrogen atom, [H]	424.7
C-H	[CH2]CC(N)(C#N)CCC(C)=O + hydrogen atom, [H]	423.9
C-H	C[CH]C(N)(C#N)CCC(C)=O + hydrogen atom, [H]	417.3
C-H	[CH2]C(=O)CCC(N)(C#N)CC + hydrogen atom, [H]	411.7
C-H	CCC(N)(C#N)C[CH]C(C)=O + hydrogen atom, [H]	389.6
C-C	methyl radical, [CH3] + [CH2]C(N)(C#N)CCC(C)=O	381.3
C-C	[CH2]C(N)(C#N)CC + [CH2]C(C)=O	362.7
C-C	CCC(N)(C#N)CC[C]=O + methyl radical, [CH3]	360.4
C-C	[CH2]CC(N)(C#N)CC + acetyl radical, C[C]=O	351.2
C-N	CC[C](C#N)CCC(C)=O + amino radical, [NH2]	321.9
C-C	CC[C](N)C#N + [CH2]CC(C)=O	314.1
C-C	ethyl radical, [CH2]C + CC(=O)CC[C](N)C#N	300.5